Calculated electron affinities of radicals (gas phase, 298.15 K, machine-learned potential, ±0.5 kcal/mol)

| radical | anion | electron affinity (kcal/mol) |
| --- | --- | --- |
| O=C([S])CC(=O)C1CO1 | O=C([S-])CC(=O)C1CO1 | 76.3 |
| O=C(S)[CH]C(=O)C1CO1 | O=C(S)[CH-]C(=O)C1CO1 | 80.8 |